**Mushroom cut from cubic boron nitride, B10H26N10, heated, 1.5 ps at each temperature, calculated**

{"temperature (K)": "300", "bonds left from before heating": "100%", "pieces": "1", "outcome": "holds its shape"}
{"temperature (K)": "700", "bonds left from before heating": "100%", "pieces": "1", "outcome": "holds its shape"}
{"temperature (K)": "1100", "bonds left from before heating": "100%", "pieces": "1", "outcome": "holds its shape"}
{"temperature (K)": "1600", "bonds left from before heating": "85%", "pieces": "3", "outcome": "loses a piece"}
{"temperature (K)": "2200", "bonds left from before heating": "79%", "pieces": "3", "outcome": "loses a piece"}

Pieces at the end of 1600 K: B8H16N6 and 2 BH5N2

**Octopus cut from table salt, Na22Cl22**

Root-mean-square spreads of the atoms along three axes (Å): as cut 5.3 × 4.5 × 1.9, relaxed 3.6 × 2.7 × 2.0

Energy released: 23.9 eV, ±2%

**Tree cut from germanium, Ge25H34, heated, 1.5 ps at each temperature**

| temperature (K) | bonds left from before heating | pieces | outcome |
| --- | --- | --- | --- |
| 300 | 100% | 1 | holds its shape |
| 700 | 100% | 1 | holds its shape |
| 1100 | 100% | 1 | holds its shape |
| 1600 | 100% | 1 | holds its shape |
| 2200 | 100% | 1 | holds its shape |